Calculated acidities of C#Cc1cc(S)no1 (gas phase, 298.15 K, machine-learned potential, ±1.9 kJ/mol)

ion formed: atom, deprotonation enthalpy (kJ/mol)
C#Cc1cc([S-])no1: S, 1383
[C-]#Cc1cc(S)no1: C, 1495